Enthalpies of homolysis, calculated (isolated molecules, 298.15 K, ±3 kJ/mol)

NC(=O)C1(C(=O)Nc2cccc3ccccc23)CCCCC1

{"bond": "N-H", "radicals_formed": "[NH]C(=O)C1(C(=O)Nc2cccc3ccccc23)CCCCC1 + [H]", "enthalpy_of_homolysis_kj_per_mol": 477.3}
{"bond": "C-H", "radicals_formed": "NC(=O)C1(C(=O)Nc2cc[c]c3ccccc23)CCCCC1 + [H]", "enthalpy_of_homolysis_kj_per_mol": 475.1}
{"bond": "C-N", "radicals_formed": "[NH]C(=O)C1(C(N)=O)CCCCC1 + [c]1cccc2ccccc12", "enthalpy_of_homolysis_kj_per_mol": 473.9}
{"bond": "C-H", "radicals_formed": "NC(=O)C1(C(=O)Nc2[c]ccc3ccccc23)CCCCC1 + [H]", "enthalpy_of_homolysis_kj_per_mol": 473.2}
{"bond": "C-H", "radicals_formed": "NC(=O)C1(C(=O)Nc2cccc3[c]cccc23)CCCCC1 + [H]", "enthalpy_of_homolysis_kj_per_mol": 472.8}
{"bond": "C-H", "radicals_formed": "NC(=O)C1(C(=O)Nc2cccc3c[c]ccc23)CCCCC1 + [H]", "enthalpy_of_homolysis_kj_per_mol": 472.1}
{"bond": "C-H", "radicals_formed": "NC(=O)C1(C(=O)Nc2cccc3cc[c]cc23)CCCCC1 + [H]", "enthalpy_of_homolysis_kj_per_mol": 472.0}
{"bond": "C-H", "radicals_formed": "NC(=O)C1(C(=O)Nc2c[c]cc3ccccc23)CCCCC1 + [H]", "enthalpy_of_homolysis_kj_per_mol": 471.1}
{"bond": "C-H", "radicals_formed": "NC(=O)C1(C(=O)Nc2cccc3ccc[c]c23)CCCCC1 + [H]", "enthalpy_of_homolysis_kj_per_mol": 466.3}
{"bond": "C-N", "radicals_formed": "[NH2] + O=[C]C1(C(=O)Nc2cccc3ccccc23)CCCCC1", "enthalpy_of_homolysis_kj_per_mol": 422.1}
{"bond": "C-H", "radicals_formed": "NC(=O)C1(C(=O)Nc2cccc3ccccc23)CC[CH]CC1 + [H]", "enthalpy_of_homolysis_kj_per_mol": 415.7}
{"bond": "C-H", "radicals_formed": "NC(=O)C1(C(=O)Nc2cccc3ccccc23)C[CH]CCC1 + [H]", "enthalpy_of_homolysis_kj_per_mol": 409.5}
{"bond": "C-H", "radicals_formed": "NC(=O)C1(C(=O)Nc2cccc3ccccc23)[CH]CCCC1 + [H]", "enthalpy_of_homolysis_kj_per_mol": 409.0}
{"bond": "N-H", "radicals_formed": "NC(=O)C1(C(=O)[N]c2cccc3ccccc23)CCCCC1 + [H]", "enthalpy_of_homolysis_kj_per_mol": 386.8}
{"bond": "C-C", "radicals_formed": "NC(=O)[C]1CCCCC1 + O=[C]Nc1cccc2ccccc12", "enthalpy_of_homolysis_kj_per_mol": 345.2}
{"bond": "C-N", "radicals_formed": "NC(=O)C1([C]=O)CCCCC1 + [NH]c1cccc2ccccc12", "enthalpy_of_homolysis_kj_per_mol": 341.7}
{"bond": "C-C", "radicals_formed": "N[C]=O + O=C(Nc1cccc2ccccc12)[C]1CCCCC1", "enthalpy_of_homolysis_kj_per_mol": 341.7}

NC(=O)C1(CC2CCCS2)CCCCC1

{"bond": "N-H", "radicals_formed": "[NH]C(=O)C1(CC2CCCS2)CCCCC1 + [H]", "enthalpy_of_homolysis_kj_per_mol": 469.8}
{"bond": "C-H", "radicals_formed": "NC(=O)C1(CC2[CH]CCS2)CCCCC1 + [H]", "enthalpy_of_homolysis_kj_per_mol": 416.6}
{"bond": "C-H", "radicals_formed": "NC(=O)C1(CC2CCCS2)CC[CH]CC1 + [H]", "enthalpy_of_homolysis_kj_per_mol": 414.8}
{"bond": "C-H", "radicals_formed": "NC(=O)C1(CC2C[CH]CS2)CCCCC1 + [H]", "enthalpy_of_homolysis_kj_per_mol": 410.3}
{"bond": "C-N", "radicals_formed": "[NH2] + O=[C]C1(CC2CCCS2)CCCCC1", "enthalpy_of_homolysis_kj_per_mol": 410.3}
{"bond": "C-H", "radicals_formed": "NC(=O)C1(CC2CCCS2)C[CH]CCC1 + [H]", "enthalpy_of_homolysis_kj_per_mol": 408.7}
{"bond": "C-H", "radicals_formed": "NC(=O)C1(CC2CCCS2)[CH]CCCC1 + [H]", "enthalpy_of_homolysis_kj_per_mol": 406.8}
{"bond": "C-H", "radicals_formed": "NC(=O)C1([CH]C2CCCS2)CCCCC1 + [H]", "enthalpy_of_homolysis_kj_per_mol": 403.8}
{"bond": "C-H", "radicals_formed": "NC(=O)C1(CC2CC[CH]S2)CCCCC1 + [H]", "enthalpy_of_homolysis_kj_per_mol": 387.9}
{"bond": "C-H", "radicals_formed": "NC(=O)C1(C[C]2CCCS2)CCCCC1 + [H]", "enthalpy_of_homolysis_kj_per_mol": 371.6}
{"bond": "C-C", "radicals_formed": "N[C]=O + C1CC[C](CC2CCCS2)CC1", "enthalpy_of_homolysis_kj_per_mol": 351.6}
{"bond": "C-C", "radicals_formed": "[CH2]C1(C(N)=O)CCCCC1 + [CH]1CCCS1", "enthalpy_of_homolysis_kj_per_mol": 336.9}
{"bond": "C-C", "radicals_formed": "NC(=O)[C]1CCCCC1 + [CH2]C1CCCS1", "enthalpy_of_homolysis_kj_per_mol": 336.6}

NC(=O)C1(Cl)CCCC(NS(=O)(=O)c2ncccn2)CC1CO

{"bond": "C-H", "radicals_formed": "NC(=O)C1(Cl)CCCC(NS(=O)(=O)c2nc[c]cn2)CC1CO + [H]", "enthalpy_of_homolysis_kj_per_mol": 483.0}
{"bond": "N-H", "radicals_formed": "[NH]C(=O)C1(Cl)CCCC(NS(=O)(=O)c2ncccn2)CC1CO + [H]", "enthalpy_of_homolysis_kj_per_mol": 480.4}
{"bond": "C-H", "radicals_formed": "NC(=O)C1(Cl)CCCC(NS(=O)(=O)c2n[c]ccn2)CC1CO + [H]", "enthalpy_of_homolysis_kj_per_mol": 451.0}
{"bond": "N-H", "radicals_formed": "NC(=O)C1(Cl)CCCC([N]S(=O)(=O)c2ncccn2)CC1CO + [H]", "enthalpy_of_homolysis_kj_per_mol": 437.5}
{"bond": "O-H", "radicals_formed": "NC(=O)C1(Cl)CCCC(NS(=O)(=O)c2ncccn2)CC1C[O] + [H]", "enthalpy_of_homolysis_kj_per_mol": 437.1}
{"bond": "C-N", "radicals_formed": "[NH2] + O=[C]C1(Cl)CCCC(NS(=O)(=O)c2ncccn2)CC1CO", "enthalpy_of_homolysis_kj_per_mol": 428.8}
{"bond": "C-H", "radicals_formed": "NC(=O)C1(Cl)CC[CH]C(NS(=O)(=O)c2ncccn2)CC1CO + [H]", "enthalpy_of_homolysis_kj_per_mol": 418.4}
{"bond": "C-H", "radicals_formed": "NC(=O)C1(Cl)C[CH]CC(NS(=O)(=O)c2ncccn2)CC1CO + [H]", "enthalpy_of_homolysis_kj_per_mol": 409.8}
{"bond": "C-H", "radicals_formed": "NC(=O)C1(Cl)CCCC(NS(=O)(=O)c2ncccn2)[CH]C1CO + [H]", "enthalpy_of_homolysis_kj_per_mol": 406.3}
{"bond": "C-H", "radicals_formed": "NC(=O)C1(Cl)[CH]CCC(NS(=O)(=O)c2ncccn2)CC1CO + [H]", "enthalpy_of_homolysis_kj_per_mol": 406.2}
{"bond": "C-O", "radicals_formed": "[CH2]C1CC(NS(=O)(=O)c2ncccn2)CCCC1(Cl)C(N)=O + [OH]", "enthalpy_of_homolysis_kj_per_mol": 401.1}
{"bond": "C-H", "radicals_formed": "NC(=O)C1(Cl)CCC[C](NS(=O)(=O)c2ncccn2)CC1CO + [H]", "enthalpy_of_homolysis_kj_per_mol": 395.3}
{"bond": "C-H", "radicals_formed": "NC(=O)C1(Cl)CCCC(NS(=O)(=O)c2ncccn2)CC1[CH]O + [H]", "enthalpy_of_homolysis_kj_per_mol": 393.5}
{"bond": "C-H", "radicals_formed": "NC(=O)C1(Cl)CCCC(NS(=O)(=O)c2ncccn2)C[C]1CO + [H]", "enthalpy_of_homolysis_kj_per_mol": 393.1}
{"bond": "C-N", "radicals_formed": "NC(=O)C1(Cl)CCC[CH]CC1CO + [NH]S(=O)(=O)c1ncccn1", "enthalpy_of_homolysis_kj_per_mol": 380.7}
{"bond": "C-C", "radicals_formed": "NC(=O)C1(Cl)[CH]CC(NS(=O)(=O)c2ncccn2)CCC1 + [CH2]O", "enthalpy_of_homolysis_kj_per_mol": 340.2}
{"bond": "C-C", "radicals_formed": "N[C]=O + O=S(=O)(NC1CCC[C](Cl)C(CO)C1)c1ncccn1", "enthalpy_of_homolysis_kj_per_mol": 336.3}
{"bond": "N-S", "radicals_formed": "[NH]C1CCCC(Cl)(C(N)=O)C(CO)C1 + O=[S](=O)c1ncccn1", "enthalpy_of_homolysis_kj_per_mol": 330.2}
{"bond": "C-S", "radicals_formed": "NC(=O)C1(Cl)CCCC(N[S](=O)=O)CC1CO + [c]1ncccn1", "enthalpy_of_homolysis_kj_per_mol": 322.8}
{"bond": "C-Cl", "radicals_formed": "NC(=O)[C]1CCCC(NS(=O)(=O)c2ncccn2)CC1CO + [Cl]", "enthalpy_of_homolysis_kj_per_mol": 315.1}